## Effects of one substituent (computed, gas phase, 298.15 K, ±0.5 kcal/mol)

### Bond dissociation enthalpy

substituent	molecule	product	bond dissociation enthalpy (kcal/mol)
methylthio	CSc1cocc1O	CSc1co[c]c1O + [H]	120.2
tert-butyl	CC(C)(C)c1cocc1O	CC(C)(C)c1co[c]c1O + [H]	120.2
vinyl	C=Cc1cocc1O	C=Cc1co[c]c1O + [H]	120.7
acetamido	CC(=O)Nc1cocc1O	CC(=O)Nc1co[c]c1O + [H]	120.9
aminomethyl	NCc1cocc1O	NCc1co[c]c1O + [H]	121.1
acetoxy	CC(=O)Oc1cocc1O	CC(=O)Oc1co[c]c1O + [H]	121.2
phenyl	Oc1cocc1-c1ccccc1	Oc1[c]occ1-c1ccccc1 + [H]	121.4
hydroxymethyl	OCc1cocc1O	OCc1co[c]c1O + [H]	121.4
ethynyl	C#Cc1cocc1O	C#Cc1co[c]c1O + [H]	122.0
formyl	O=Cc1cocc1O	O=Cc1co[c]c1O + [H]	122.3
methoxycarbonyl	COC(=O)c1cocc1O	COC(=O)c1co[c]c1O + [H]	122.3
carboxy	O=C(O)c1cocc1O	O=C(O)c1co[c]c1O + [H]	122.5

### Exchange of bromine for chlorine with Cl

substituent	molecule	product	reaction enthalpy (kcal/mol)
2-hydroxyethyl	COCCC(Br)CCO	COCCC(Cl)CCO + Br	0.4
phenoxy	COCCC(Br)Oc1ccccc1	COCCC(Cl)Oc1ccccc1 + Br	1.5
methyl	COCCC(C)Br	COCCC(C)Cl + Br	1.9
allyl	C=CCC(Br)CCOC	C=CCC(Cl)CCOC + Br	2.0
benzyl	COCCC(Br)Cc1ccccc1	COCCC(Cl)Cc1ccccc1 + Br	2.2
H	COCCCBr	COCCCCl + Br	2.2
silyl	COCCC([SiH3])Br	COCCC([SiH3])Cl + Br	2.9
dimethylamino	COCCC(Br)N(C)C	COCCC(Cl)N(C)C + Br	3.3